Computed geometry (isolated molecules, Å, at the energy minimum):

CC(=O)N[C@H](N)C(=O)NCCl, C5H10ClN3O2:

21
CC(=O)N[C@H](N)C(=O)NCCl
H -1.02 -0.03 -1.79
H -1.67 1.31 -1.13
H -1.94 -1.89 2.51
C 1.27 0.05 -0.29
H 1.31 1.17 -1.96
C 3.18 0.20 -1.74
N -0.82 -0.38 0.79
N 1.91 0.64 -1.33
H -0.07 1.52 0.46
C -1.99 -0.03 1.39
H -2.62 -0.49 3.36
O -2.56 1.01 1.10
H -3.55 -1.28 2.09
H 3.72 -0.21 -0.90
Cl 3.09 -1.11 -2.97
H 3.74 1.01 -2.21
C -0.15 0.57 -0.06
O 1.77 -0.79 0.43
C -2.55 -1.00 2.40
H -0.25 -1.13 1.17
N -0.80 0.84 -1.32

Rotational constants (GHz): 2.431, 0.382, 0.361

CC(=O)Nc1ccoc1, C6H7NO2:

16
CC(=O)Nc1ccoc1
C 0.65 2.02 -0.37
O 0.36 1.50 -2.52
C -0.48 -1.45 0.56
C 0.74 2.46 -1.65
H -1.44 -2.84 1.83
C 0.18 0.67 -0.47
N -0.05 -0.15 0.64
C -0.60 -2.16 1.88
H -0.31 -0.46 -2.33
H 0.30 -2.75 2.04
C 0.02 0.40 -1.79
H 1.05 3.40 -2.08
H -0.73 -1.48 2.72
O -0.71 -1.98 -0.51
H 0.13 0.24 1.54
H 0.89 2.57 0.52

Rotational constants (GHz): 5.032, 0.982, 0.826

CC(C)[C@H]1[C@H]([C@H](C)c2cncnc2N)[C@H](Cl)N[C@H]1Br, C13H20BrClN4:

39
CC(C)[C@H]1[C@H]([C@H](C)c2cncnc2N)[C@H](Cl)N[C@H]1Br
H -2.27 2.06 0.03
C 1.55 1.31 2.64
H 1.22 -1.56 3.12
H -2.80 -2.11 -0.92
C -0.43 3.19 -2.35
H -2.19 -0.14 0.24
H 0.89 0.04 -3.76
C -0.32 -1.16 0.18
Br 2.98 -1.86 1.43
H 0.35 -3.63 2.22
H 2.39 0.68 2.93
H -1.55 -1.94 -2.14
N 0.34 -2.80 1.66
H 0.80 1.27 3.43
C -0.71 -2.51 0.79
H -0.00 -1.05 -2.81
H 1.80 0.49 -0.71
C -0.19 0.93 -2.33
H -0.52 -0.34 2.12
C 2.03 1.06 0.19
H 1.92 2.34 2.59
C 1.07 -1.66 2.05
C 0.98 0.88 1.29
C 0.31 -0.49 1.42
N -1.28 3.24 -1.33
H 2.08 2.12 -0.09
C -2.22 -1.38 -1.49
Cl -2.33 -2.39 1.72
H -0.16 4.14 -2.80
H -0.92 -3.31 0.08
N 0.12 2.11 -2.88
H 0.16 1.56 1.06
N 0.44 -0.15 -2.88
H 0.47 -1.39 -0.54
C -1.06 0.84 -1.23
C -1.47 -0.44 -0.53
H -2.91 -0.81 -2.11
H 3.02 0.76 0.52
C -1.58 2.05 -0.80

Rotational constants (GHz): 0.362, 0.216, 0.171